Calculated geometry (gas phase, Å, at the energy minimum):

26
C9H16O
H -0.1151 -0.3619 -1.3081
H -0.0260 1.2268 1.2611
C -0.5513 -2.0159 0.8910
C -1.4274 -0.9106 0.3136
H 3.0699 2.5292 -1.0865
H 2.1118 0.0394 1.6908
H 1.8966 -0.8994 0.2245
C 1.3576 -0.3972 1.0342
H 1.1725 -2.2128 2.1807
H -2.7853 0.0436 -1.9726
C 0.5259 -1.4253 1.7910
C 1.2783 1.7490 -0.3164
H 0.0518 -0.9461 2.6526
H -0.0765 -2.5685 0.0747
H -1.4050 0.6621 -2.9065
H -1.1641 -2.7304 1.4418
O -1.4096 1.1884 -0.9051
C -0.5990 0.1186 -0.4444
C 0.4963 0.7150 0.4426
H -2.6820 1.7689 -2.3575
H -2.1896 -1.3321 -0.3435
C -2.1026 0.8884 -2.0945
H 0.6869 2.5542 -0.7337
H 3.2378 0.9631 -0.1305
C 2.5958 1.7409 -0.5197
H -1.9476 -0.3872 1.1205
SMILES: C=C[C@@H]1CCCC[C@H]1OC

28
C10H16O2
H -0.9524 -0.9188 2.0815
H 0.4102 2.1666 -2.5333
H -0.7296 0.9057 -2.0986
H -1.2379 2.1358 1.4408
H 1.6630 -0.8046 0.2944
H 1.0831 1.2833 1.4207
C 1.2231 0.6509 -1.2372
H -1.3048 2.9937 -0.9080
H 1.5844 0.0044 -2.0364
C 0.1561 -2.2550 -1.0469
C -0.8898 1.5188 0.6116
H 1.2265 0.5350 3.6730
C 0.2622 0.6339 1.0980
H -1.6734 -2.5484 -2.0932
C -0.4640 2.3884 -0.5669
H -1.6129 -3.3158 -0.5139
H -1.7248 0.8797 0.3137
H -0.6944 -4.0184 -1.8688
C -1.0318 -3.0978 -1.4072
C 0.0744 1.5352 -1.7100
H 0.0888 -0.7891 4.2765
C 0.8201 -0.2073 -0.0491
O -0.2340 -1.1180 -0.4435
O 1.3050 -2.5439 -1.2630
H 0.3151 3.0830 -0.2378
H 2.0641 1.2755 -0.9231
C -0.1440 -0.2182 2.2603
C 0.4179 -0.1547 3.4665
SMILES: C=C[C@@H]1CCCC[C@@H]1OC(C)=O